Enthalpies of homolysis of Cc1nnns1 (computed, isolated molecules, 298.15 K, ±0.4 kcal/mol)

| bond | radicals formed | enthalpy of homolysis (kcal/mol) |
| --- | --- | --- |
| C-H | [CH2]c1nnns1 + [H] (hydrogen atom) | 92.5 |
| C-C | [CH3] (methyl radical) + [c]1nnns1 | 109.4 |